Tautomeric equilibria (computed, gas phase, 298.15 K, ±0.5 kcal/mol)

tautomer A	tautomer B	ΔH (A to B) (kcal/mol)	ΔG (A to B) (kcal/mol)
COC(=O)C1=CC(=S)CO1	COC(=O)c1cc(S)co1	-7.7	-8.2
COC(=O)C1OC(C(F)(F)F)=CC1=O	COC(=O)c1oc(C(F)(F)F)cc1O	-7.9	-7.3
COC(O)=C1OC(C(F)(F)F)=CC1=O	COC(=O)c1oc(C(F)(F)F)cc1O	-15.6	-16.0
COC(O)=C1OC(N)=CC1=O	COC(=O)c1oc(N)cc1O	-10.5	-10.7
COC(=O)C1=C(O)CC(=N)O1	COC(=O)c1oc(N)cc1O	-6.7	-6.8
COC(O)=C1OC(=N)C=C1O	COC(=O)c1oc(N)cc1O	-26.6	-26.5
COC(=O)C1OC(N)=CC1=O	COC(=O)c1oc(N)cc1O	1.2	1.7
COC(=O)c1oc(SC)cc1C(=N)O	COC(=O)c1oc(SC)cc1C(N)=O	-14.6	-14.6
C=C(O)c1oc(C(=O)O)cc1OC	COc1cc(C(=O)O)oc1C(C)=O	-10.1	-10.6
COC1=CC(=CO)C(=O)O1	COc1cc(C=O)c(O)o1	5.7	6.0
COC1=CC(C=O)C(=O)O1	COc1cc(C=O)c(O)o1	1.4	2.4
COc1cc(S)c(C(=N)O)o1	COc1cc(S)c(C(N)=O)o1	-14.1	-14.9
COC1=CC(=S)C(C(N)=O)O1	COc1cc(S)c(C(N)=O)o1	-3.4	-4.0
COC1=CC(=S)C(=C(N)O)O1	COc1cc(S)c(C(N)=O)o1	-6.3	-7.4
COC1=CC(=S)C(C(=N)O)O1	COc1cc(S)c(C(N)=O)o1	-18.1	-19.3
C=C(O)c1cc(CO)c(OC)o1	COc1oc(C(C)=O)cc1CO	-12.8	-13.4